**Acidities (computed, gas phase, 298.15 K, machine-learned potential, ±2 kJ/mol)**

O=C(NC1CC2CCCC2C1)c1cccc(F)c1:

{"ion_formed": "O=C([N-]C1CC2CCCC2C1)c1cccc(F)c1", "atom": "N", "deprotonation_enthalpy_kj_per_mol": 1452.6}

C=CCC1NC1c1ccccc1:

{"ion_formed": "C=CCC1[N-]C1c1ccccc1", "atom": "N", "deprotonation_enthalpy_kj_per_mol": 1572.2}

C=CC(OC(C)=O)c1ccco1:

{"ion_formed": "C=CC(OC([CH2-])=O)c1ccco1", "atom": "C", "deprotonation_enthalpy_kj_per_mol": 1530.5}

CC(=O)OC=CCN(C)C:

{"ion_formed": "[CH2-]C(=O)OC=CCN(C)C", "atom": "C", "deprotonation_enthalpy_kj_per_mol": 1511.3}

CC(C)C1CC(C(=O)O)CO1:

{"ion_formed": "CC(C)C1CC(C(=O)[O-])CO1", "atom": "O", "deprotonation_enthalpy_kj_per_mol": 1421.0}
{"ion_formed": "CC(C)C1C[C-](C(=O)O)CO1", "atom": "C", "deprotonation_enthalpy_kj_per_mol": 1519.9}

CC(CC#N)=NO:

{"ion_formed": "CC([CH-]C#N)=NO", "atom": "C", "deprotonation_enthalpy_kj_per_mol": 1449.0}
{"ion_formed": "CC(CC#N)=N[O-]", "atom": "O", "deprotonation_enthalpy_kj_per_mol": 1471.6}

O=C(O)CC(=O)S:

{"ion_formed": "O=C(O)CC(=O)[S-]", "atom": "S", "deprotonation_enthalpy_kj_per_mol": 1318.9}
{"ion_formed": "O=C(O)[CH-]C(=O)S", "atom": "C", "deprotonation_enthalpy_kj_per_mol": 1360.0}
{"ion_formed": "O=C([O-])CC(=O)S", "atom": "O", "deprotonation_enthalpy_kj_per_mol": 1394.9}

O=C(O)c1ccc2nc[nH]c2c1:

{"ion_formed": "O=C(O)c1ccc2nc[n-]c2c1", "atom": "N", "deprotonation_enthalpy_kj_per_mol": 1390.1}
{"ion_formed": "O=C([O-])c1ccc2nc[nH]c2c1", "atom": "O", "deprotonation_enthalpy_kj_per_mol": 1420.6}

CC(C)CNc1cccc(CN)c1:

{"ion_formed": "CC(C)C[N-]c1cccc(CN)c1", "atom": "N", "deprotonation_enthalpy_kj_per_mol": 1506.2}
{"ion_formed": "CC(C)CNc1cccc(C[NH-])c1", "atom": "N", "deprotonation_enthalpy_kj_per_mol": 1634.5}

CC(C)(C)c1nc(Cc2ccccc2)c[nH]1:

{"ion_formed": "CC(C)(C)c1nc(Cc2ccccc2)c[n-]1", "atom": "N", "deprotonation_enthalpy_kj_per_mol": 1445.9}